**Bond dissociation enthalpy by substituent, calculated (gas phase, 298.15 K, from a machine-learned potential, ±0.02 eV)**

substituent: molecule, product, bond dissociation enthalpy (eV)
fluoro: CC(=O)CCN(C=O)CF, CC(=O)CC[N]C=O + [CH2]F, 4.386
amino: CC(=O)CCN(C=O)CN, CC(=O)CC[N]C=O + [CH2]N, 3.945
hydroxy: CC(=O)CCN(C=O)CO, CC(=O)CC[N]C=O + [CH2]O, 4.244
trimethylsilyl: CC(=O)CCN(C=O)C[Si](C)(C)C, CC(=O)CC[N]C=O + [CH2][Si](C)(C)C, 3.903
phenoxy: CC(=O)CCN(C=O)COc1ccccc1, CC(=O)CC[N]C=O + [CH2]Oc1ccccc1, 4.150
propynyl: CC#CCN(C=O)CCC(C)=O, [CH2]C#CC + CC(=O)CC[N]C=O, 3.553
H: CC(=O)CCN(C)C=O, CC(=O)CC[N]C=O + [CH3], 4.071
bromo: CC(=O)CCN(C=O)CBr, CC(=O)CC[N]C=O + [CH2]Br, 4.127